# Bond strengths (calculated, gas phase, 298.15 K, some bonds left out, ±2 kJ/mol)

## NC(=O)C1CN(CO)CCO1

bond,radicals formed,bond dissociation enthalpy (kJ/mol)
C-N,[NH2] (amino radical) + O=[C]C1CN(CO)CCO1,428.7
C-C,N[C]=O + OCN1C[CH]OCC1,365.4
C-N,NC(=O)C1C[N]CCO1 + [CH2]O,347.4
C-O,[CH2]N1CCOC(C(N)=O)C1 + [OH] (hydroxyl radical),381.3
N-H,[NH]C(=O)C1CN(CO)CCO1 + [H] (hydrogen atom),487.5
C-H,NC(=O)C1[CH]N(CO)CCO1 + [H] (hydrogen atom),391.5
C-H,NC(=O)C1CN([CH]O)CCO1 + [H] (hydrogen atom),399.8
O-H,NC(=O)C1CN(C[O])CCO1 + [H] (hydrogen atom),440.3
C-H,NC(=O)C1CN(CO)[CH]CO1 + [H] (hydrogen atom),392.5
C-H,NC(=O)C1CN(CO)C[CH]O1 + [H] (hydrogen atom),409.9

## NC(=O)C1CN(Cl)CCO1

bond,radicals formed,bond dissociation enthalpy (kJ/mol)
C-N,[NH2] (amino radical) + O=[C]C1CN(Cl)CCO1,429.5
C-C,N[C]=O + ClN1C[CH]OCC1,362.5
Cl-N,NC(=O)C1C[N]CCO1 + [Cl] (chlorine atom),245.0
N-H,[NH]C(=O)C1CN(Cl)CCO1 + [H] (hydrogen atom),487.2
C-H,NC(=O)[C]1CN(Cl)CCO1 + [H] (hydrogen atom),378.2
C-H,NC(=O)C1CN(Cl)C[CH]O1 + [H] (hydrogen atom),410.3

## NC(=O)C1CN(F)CCO1

bond,radicals formed,bond dissociation enthalpy (kJ/mol)
C-N,[NH2] (amino radical) + O=[C]C1CN(F)CCO1,431.4
C-C,N[C]=O + FN1C[CH]OCC1,361.5
F-N,NC(=O)C1C[N]CCO1 + [F] (fluorine atom),297.8
N-H,[NH]C(=O)C1CN(F)CCO1 + [H] (hydrogen atom),487.0
C-H,NC(=O)C1CN(F)[CH]CO1 + [H] (hydrogen atom),407.2
C-H,NC(=O)C1CN(F)C[CH]O1 + [H] (hydrogen atom),410.4

## NC(=O)C1CN(N)CCO1

bond,radicals formed,bond dissociation enthalpy (kJ/mol)
C-N,[NH2] (amino radical) + NN1CCOC([C]=O)C1,428.9
C-C,N[C]=O + NN1C[CH]OCC1,364.4
N-N,NC(=O)C1C[N]CCO1 + [NH2] (amino radical),270.8
N-H,[NH]C(=O)C1CN(N)CCO1 + [H] (hydrogen atom),487.2
C-H,NC(=O)[C]1CN(N)CCO1 + [H] (hydrogen atom),380.2
C-H,NC(=O)C1[CH]N(N)CCO1 + [H] (hydrogen atom),393.2
N-H,[NH]N1CCOC(C(N)=O)C1 + [H] (hydrogen atom),344.9
C-H,NC(=O)C1CN(N)[CH]CO1 + [H] (hydrogen atom),393.0
C-H,NC(=O)C1CN(N)C[CH]O1 + [H] (hydrogen atom),411.5